**Conformers, computed (isolated molecules, atoms numbered as in the SMILES, hydrogens last, machine-learned potential, ±0.004 eV)**

COC(=O)CCCCC[N+](=O)[O-]:

| conformer | shape | energy above the lowest (eV) |
| --- | --- | --- |
| 1 | C1-O2-C3-O4 1°; O2-C3-C5-C6 -167°; C3-C5-C6-C7 70°; C5-C6-C7-C8 -176°; C6-C7-C8-C9 180° | 0.000 |
| 2 | C1-O2-C3-O4 -1°; O2-C3-C5-C6 161°; C3-C5-C6-C7 -84°; C5-C6-C7-C8 60°; C6-C7-C8-C9 175° | 0.041 |
| 3 | C1-O2-C3-O4 0°; O2-C3-C5-C6 -113°; C3-C5-C6-C7 58°; C5-C6-C7-C8 56°; C6-C7-C8-C9 57° | 0.055 |
| 4 | C1-O2-C3-O4 0°; O2-C3-C5-C6 -180°; C3-C5-C6-C7 -180°; C5-C6-C7-C8 179°; C6-C7-C8-C9 -179° | 0.058 |
| 5 | C1-O2-C3-O4 1°; O2-C3-C5-C6 -170°; C3-C5-C6-C7 70°; C5-C6-C7-C8 -174°; C6-C7-C8-C9 -63° | 0.062 |

N[C@H](C=O)Oc1ncn(C(=O)N(c2cnccn2)C(F)F)c1Cl:

| conformer | shape | energy above the lowest (eV) |
| --- | --- | --- |
| 1 | H24-N1-C2-C3 68°; N1-C2-C3-O4 -156°; N1-C2-O5-C6 71°; C2-O5-C6-N7 -16°; C8-N9-C10-O11 -51° | 0.000 |
| 2 | H24-N1-C2-C3 64°; N1-C2-C3-O4 122°; N1-C2-O5-C6 -72°; C2-O5-C6-N7 2°; C8-N9-C10-O11 44° | 0.084 |
| 3 | H24-N1-C2-C3 -132°; N1-C2-C3-O4 13°; N1-C2-O5-C6 -157°; C2-O5-C6-N7 -5°; C8-N9-C10-O11 -43°; hydrogen bond N1-H···O4 2.20 Å | 0.169 |
| 4 | H24-N1-C2-C3 68°; N1-C2-C3-O4 -112°; N1-C2-O5-C6 -174°; C2-O5-C6-N7 14°; C8-N9-C10-O11 -130° | 0.298 |
| 5 | H24-N1-C2-C3 69°; N1-C2-C3-O4 -129°; N1-C2-O5-C6 -72°; C2-O5-C6-N7 -2°; C8-N9-C10-O11 -129° | 0.306 |

O=C(/C=C/[C@H](O)c1ccco1)Cc1ccccc1:

| conformer | shape | energy above the lowest (eV) |
| --- | --- | --- |
| 1 | O1-C2-C3-C4 -178°; C3-C4-C5-O6 -131°; C4-C5-O6-H22 -164°; C4-C5-C7-C8 -7°; O1-C2-C12-C13 -110° | 0.000 |
| 2 | O1-C2-C3-C4 -3°; C3-C4-C5-O6 5°; C4-C5-O6-H22 -172°; C4-C5-C7-C8 10°; O1-C2-C12-C13 -113° | 0.026 |
| 3 | O1-C2-C3-C4 -1°; C3-C4-C5-O6 -2°; C4-C5-O6-H22 -73°; C4-C5-C7-C8 -117°; O1-C2-C12-C13 -117° | 0.051 |
| 4 | O1-C2-C3-C4 -179°; C3-C4-C5-O6 135°; C4-C5-O6-H22 -69°; C4-C5-C7-C8 -112°; O1-C2-C12-C13 -101° | 0.061 |
| 5 | O1-C2-C3-C4 180°; C3-C4-C5-O6 133°; C4-C5-O6-H22 -73°; C4-C5-C7-C8 -108°; O1-C2-C12-C13 103° | 0.062 |

O=C(/C=C\[C@H](O)c1ccco1)Cc1ccccc1:

| conformer | shape | energy above the lowest (eV) |
| --- | --- | --- |
| 1 | O1-C2-C3-C4 11°; C3-C4-C5-O6 -168°; C4-C5-O6-H22 -176°; C4-C5-C7-C8 6°; O1-C2-C12-C13 -107° | 0.000 |
| 2 | O1-C2-C3-C4 -12°; C3-C4-C5-O6 -147°; C4-C5-O6-H22 -83°; C4-C5-C7-C8 -106°; O1-C2-C12-C13 -112° | 0.020 |
| 3 | O1-C2-C3-C4 -11°; C3-C4-C5-O6 42°; C4-C5-O6-H22 -53°; C4-C5-C7-C8 -121°; O1-C2-C12-C13 -113°; hydrogen bond O6-H···O1 1.75 Å | 0.022 |
| 4 | O1-C2-C3-C4 -6°; C3-C4-C5-O6 -151°; C4-C5-O6-H22 -83°; C4-C5-C7-C8 -109°; O1-C2-C12-C13 -117° | 0.024 |
| 5 | O1-C2-C3-C4 -10°; C3-C4-C5-O6 -145°; C4-C5-O6-H22 -83°; C4-C5-C7-C8 -107°; O1-C2-C12-C13 125° | 0.032 |

O=C(COC(F)(F)F)[N+](=O)[O-]:

| conformer | shape | energy above the lowest (eV) |
| --- | --- | --- |
| 1 | O1-C2-C3-O4 1°; C2-C3-O4-C5 -96°; C3-O4-C5-F6 -66°; O1-C2-N9-O10 1° | 0.000 |
| 2 | O1-C2-C3-O4 0°; C2-C3-O4-C5 180°; C3-O4-C5-F6 180°; O1-C2-N9-O10 180° | 0.010 |
| 3 | O1-C2-C3-O4 -143°; C2-C3-O4-C5 81°; C3-O4-C5-F6 -177°; O1-C2-N9-O10 46° | 0.066 |
| 4 | O1-C2-C3-O4 -137°; C2-C3-O4-C5 -163°; C3-O4-C5-F6 -59°; O1-C2-N9-O10 -130° | 0.079 |

NC(=O)[C@H]1CCCCO1:

| conformer | shape | energy above the lowest (eV) |
| --- | --- | --- |
| 1 | H10-N1-C2-O3 3°; N1-C2-C4-C5 -121°; C2 on C4 equatorial | 0.000 |
| 2 | H10-N1-C2-O3 -180°; N1-C2-C4-C5 -155°; C2 on C4 axial | 0.074 |
| 3 | H10-N1-C2-O3 4°; N1-C2-C4-C5 -122° | 0.226 |
| 4 | H10-N1-C2-O3 6°; N1-C2-C4-C5 -114° | 0.254 |